Calculated bonds broken and formed (isolated molecules, 298.15 K, bond dissociation enthalpies in kJ/mol, machine-learned potential, ±2 kJ/mol)

C#CCC(CBr)=NC + O → OCBr + C#CCC=NC
Broken: C-C in C#CCC(CBr)=NC 365.6, O-H in O 496.4
Formed: C-O in OCBr 397.4, C-H in C#CCC=NC 411.8
ΔH = 862.0 - 809.2 = 52.8 kJ/mol